# Calculated heats of reaction (gas phase, 298.15 K, ±1.1 kcal/mol)

{"reaction": "COC(=O)n1cnc(S(=O)(=O)C2CCCCCN(CN)C2)n1 + water (O) -> methanol (CO) + NCN1CCCCCC(S(=O)(=O)c2ncn(C(=O)O)n2)C1", "type": "hydrolysis of the C(=O)-O bond", "heat_of_reaction_kcal_per_mol": 3.2}